**Calculated conformers (isolated molecules, atoms numbered as in the SMILES, hydrogens last, ±0.004 eV)**

CP(C)[C@H]1CCS[C@H]2SC[C@@H](S[C@H](C=O)Oc3cccnn3)[C@@H]2C1

conformer: shape | relative energy (eV)
1: C1-P2-C4-C5 170°; C10-C11-S12-C13 46°; C11-S12-C13-C14 180°; S12-C13-C14-O15 21°; S12-C13-O16-C17 -137° | 0.000
2: C1-P2-C4-C5 -68°; C10-C11-S12-C13 -68°; C11-S12-C13-C14 -153°; S12-C13-C14-O15 -105°; S12-C13-O16-C17 -172° | 0.011
3: C1-P2-C4-C5 74°; C10-C11-S12-C13 70°; C11-S12-C13-C14 -140°; S12-C13-C14-O15 91°; S12-C13-O16-C17 -134° | 0.042
4: C1-P2-C4-C5 169°; C10-C11-S12-C13 63°; C11-S12-C13-C14 -98°; S12-C13-C14-O15 44°; S12-C13-O16-C17 -79° | 0.066
5: C1-P2-C4-C5 -45°; C10-C11-S12-C13 -75°; C11-S12-C13-C14 -159°; S12-C13-C14-O15 34°; S12-C13-O16-C17 66° | 0.068

CP(C)[C@H]1CCS[C@@H]2SC[C@H](S[C@H](C=O)Oc3cccnn3)[C@@H]2C1

1: C1-P2-C4-C5 163°; C10-C11-S12-C13 108°; C11-S12-C13-C14 67°; S12-C13-C14-O15 -105°; S12-C13-O16-C17 -78° | 0.000
2: C1-P2-C4-C5 -55°; C10-C11-S12-C13 99°; C11-S12-C13-C14 67°; S12-C13-C14-O15 -99°; S12-C13-O16-C17 -174° | 0.177
3: C1-P2-C4-C5 -54°; C10-C11-S12-C13 105°; C11-S12-C13-C14 67°; S12-C13-C14-O15 -98°; S12-C13-O16-C17 -176° | 0.178
4: C1-P2-C4-C5 -70°; C10-C11-S12-C13 166°; C11-S12-C13-C14 -143°; S12-C13-C14-O15 -125°; S12-C13-O16-C17 -122° | 0.218
5: C1-P2-C4-C5 168°; C10-C11-S12-C13 54°; C11-S12-C13-C14 48°; S12-C13-C14-O15 -109°; S12-C13-O16-C17 -70° | 0.246

C=C[C@H](NC(C)=O)O/C=C/c1ccc(C#N)cc1

1: C1-C2-C3-N4 122°; C2-C3-N4-C5 144°; C3-N4-C5-C6 178°; C2-C3-O8-C9 -169°; C3-O8-C9-C10 -169° | 0.000
2: C1-C2-C3-N4 -22°; C2-C3-N4-C5 145°; C3-N4-C5-C6 179°; C2-C3-O8-C9 -168°; C3-O8-C9-C10 -167° | 0.010
3: C1-C2-C3-N4 -114°; C2-C3-N4-C5 122°; C3-N4-C5-C6 179°; C2-C3-O8-C9 -164°; C3-O8-C9-C10 2° | 0.028
4: C1-C2-C3-N4 -113°; C2-C3-N4-C5 120°; C3-N4-C5-C6 -177°; C2-C3-O8-C9 -164°; C3-O8-C9-C10 1° | 0.033
5: C1-C2-C3-N4 -114°; C2-C3-N4-C5 145°; C3-N4-C5-C6 179°; C2-C3-O8-C9 -169°; C3-O8-C9-C10 -170° | 0.039

C=C[C@]1(OC)CC[C@H]1Cl

1: C1-C2-C3-O4 -120°; C2-C3-O4-C5 47° | 0.000
2: C1-C2-C3-O4 134°; C2-C3-O4-C5 -71° | 0.025
3: C1-C2-C3-O4 -123°; C2-C3-O4-C5 56° | 0.032
4: C1-C2-C3-O4 134°; C2-C3-O4-C5 -174° | 0.119